## Bond lengths and angles of O=C(CCc1nnn[nH]1)O/C=N/O (calculated, gas phase, atoms numbered as in the SMILES, hydrogens last)

| bond | length (Å) |
| --- | --- |
| O1=C2 | 1.204 |
| C2-C3 | 1.501 |
| C3-C4 | 1.525 |
| C4-C5 | 1.488 |
| C5:N6 | 1.315 |
| N6:N7 | 1.361 |
| N7:N8 | 1.289 |
| N8:N9 | 1.343 |
| C2-O10 | 1.355 |
| O10-C11 | 1.371 |
| C11=N12 | 1.265 |
| N12-O13 | 1.397 |
| N9:C5 | 1.341 |

| angle | value (degrees) |
| --- | --- |
| O1-C2-C3 | 126.2 |
| O1-C2-O10 | 123.7 |
| C3-C2-O10 | 110.2 |
| C2-C3-C4 | 113.1 |
| C3-C4-C5 | 113.7 |
| C4-C5-N6 | 125.7 |
| C4-C5-N9 | 126.3 |
| N6-C5-N9 | 107.9 |
| C5-N6-N7 | 106.0 |
| N6-N7-N8 | 111.0 |
| N7-N8-N9 | 106.1 |
| N8-N9-C5 | 109.0 |
| C2-O10-C11 | 117.1 |
| O10-C11-N12 | 115.6 |